Calculated enthalpies of isomers (isolated molecules, 298.15 K, ±2 kJ/mol)

C8H8N2O:

isomer: enthalpy above the lowest of these (kJ/mol)
Nc1ccc(CN=C=O)cc1: 3.3
COc1nc2ccccc2[nH]1: 0.0
C=Cc1cnccc1C(N)=O: 30.9
COc1n[nH]c2ccccc12: 83.3
COc1ccc2nc[nH]c2c1: 32.0
C#CCCOc1ccnnc1: 336.2

C8H9N3O2S:

Cc1ccc(NC(=S)N[N+](=O)[O-])cc1: 229.0
NC(=O)NC(=S)NOc1ccccc1: 0.0

C4H3FN2O3:

O=Cn1nc(O)c(F)c1O: 0.0
O=C1CC(=O)N(F)C(=O)N1: 4.7
Nc1oc([N+](=O)[O-])cc1F: 276.1